**Calculated bonds broken and formed (gas phase, 298.15 K, bond dissociation enthalpies in kJ/mol, ±2 kJ/mol)**

OCC(O)Cc1ccc(C(F)(F)F)cc1 + ClCl (chlorine) -> OCCl + OC(Cl)Cc1ccc(C(F)(F)F)cc1: ΔH -99.2 kJ/mol
  broken: C-C in OCC(O)Cc1ccc(C(F)(F)F)cc1 358.9, Cl-Cl in ClCl (chlorine) 242.0
  formed: C-Cl in OCCl 348.1, C-Cl in OC(Cl)Cc1ccc(C(F)(F)F)cc1 352.0

OCCC(Br)CO + C (methane) -> CC(O)CC(Br)CO + [H][H] (hydrogen): ΔH 43.9 kJ/mol
  broken: C-H in OCCC(Br)CO 402.6, C-H in C (methane) 438.0
  formed: C-C in CC(O)CC(Br)CO 361.3, H-H in [H][H] (hydrogen) 435.4